Computed heats of reaction (isolated molecules, 298.15 K, ±1.8 to 4 kJ/mol)

reaction: heat of reaction (kJ/mol)
NCc1cccc(CCc2ccccc2)c1 + ClCl (chlorine) → NCc1cccc(CC(Cl)c2ccccc2)c1 + Cl (hydrogen chloride): -122.7
CSC(C)=NO + [H][H] (hydrogen) → CSC(C)NO: -46.6
N#Cc1nc2ccc(Cl)cc2[nH]1 + C (methane) → C#N (hydrogen cyanide) + Cc1nc2ccc(Cl)cc2[nH]1: 2.5
OCc1cccc2cc(S)[nH]c12 → O=Cc1cccc2cc(S)[nH]c12 + [H][H] (hydrogen): 48.9